**Enthalpies of isomers of C5H5NO3S2 (computed, isolated molecules, 298.15 K, ±0.02 eV)**

isomer	relative enthalpy (eV)
NS(=O)(=O)C(=O)c1ccsc1	0.000
CS(=O)(=O)c1csc(C=O)n1	0.333
CS(=O)(=O)c1nc(C=O)cs1	0.409